# Conformers (calculated, gas phase, atoms numbered as in the SMILES, hydrogens last, machine-learned potential, ±0.1 kcal/mol)

## CC(=O)[C@H]1c2nnsc2N1/C=C/c1ccncn1

conformer: shape | energy above the lowest (kcal/mol)
1: C1-C2-C4-C5 -25°; C9-N10-C11-C12 -153°; C11-C12-C13-C14 179° | 0.00
2: C1-C2-C4-C5 -67°; C9-N10-C11-C12 -164°; C11-C12-C13-C14 180° | 0.34
3: C1-C2-C4-C5 -30°; C9-N10-C11-C12 21°; C11-C12-C13-C14 180° | 0.56
4: C1-C2-C4-C5 -66°; C9-N10-C11-C12 20°; C11-C12-C13-C14 179° | 0.59
5: C1-C2-C4-C5 73°; C9-N10-C11-C12 -21°; C11-C12-C13-C14 -13° | 2.27

## CC(=O)[C@H]1c2nnsc2N1/C=C\c1ccncn1

1: C1-C2-C4-C5 -74°; C9-N10-C11-C12 -164°; C11-C12-C13-C14 175° | 0.00
2: C1-C2-C4-C5 96°; C9-N10-C11-C12 168°; C11-C12-C13-C14 -178° | 0.72
3: C1-C2-C4-C5 -62°; C9-N10-C11-C12 39°; C11-C12-C13-C14 -179° | 1.30

## CC(=O)[C@H]1c2onc(C#N)c2[C@H](F)[C@H]1Cl

1: C1-C2-C4-C5 140° | 0.00
2: C1-C2-C4-C5 -8° | 0.15
3: C1-C2-C4-C5 -41° | 1.10

## CC(=O)[C@H]1c2onc(C#N)c2[C@H](F)[C@@H]1Cl

1: C1-C2-C4-C5 82° | 0.00
2: C1-C2-C4-C5 82° | 1.38
3: C1-C2-C4-C5 -32° | 2.46

## CC(=O)[C@H]1c2onc(C#N)c2[C@@H](F)[C@H]1Cl

1: C1-C2-C4-C5 -40° | 0.00
2: C1-C2-C4-C5 153° | 1.08
3: C1-C2-C4-C5 -9° | 2.39
4: C1-C2-C4-C5 177° | 3.28

## CC(=O)/C=C(/S)Oc1nnsn1

1: C1-C2-C4-C5 -177°; C4-C5-S6-H17 -170°; C4-C5-O7-C8 -65°; C5-O7-C8-N9 166° | 0.00
2: C1-C2-C4-C5 1°; C4-C5-S6-H17 16°; C4-C5-O7-C8 -105°; C5-O7-C8-N9 -169° | 0.67
3: C1-C2-C4-C5 5°; C4-C5-S6-H17 27°; C4-C5-O7-C8 -115°; C5-O7-C8-N9 24° | 1.13

17
CC(=O)/C=C(/S)Oc1nnsn1 conformer 1, 0.00 kcal/mol
C -1.00 -1.98 1.76
C -0.22 -0.97 0.97
O 0.38 -0.06 1.52
C -0.24 -1.16 -0.49
C 0.43 -0.41 -1.38
S 0.34 -0.72 -3.10
O 1.26 0.63 -1.05
C 0.73 1.71 -0.45
N 1.61 2.57 0.13
N 0.97 3.58 0.63
S -0.65 3.40 0.36
N -0.55 2.00 -0.45
H -0.59 -2.98 1.59
H -0.95 -1.74 2.82
H -2.04 -2.00 1.43
H -0.82 -1.98 -0.88
H 1.33 0.13 -3.41

17
CC(=O)/C=C(/S)Oc1nnsn1 conformer 2, 0.67 kcal/mol
C 1.51 -0.73 -1.24
C 1.13 0.67 -1.62
O 1.44 1.14 -2.70
C 0.34 1.53 -0.71
C -0.11 1.25 0.52
S -1.07 2.29 1.56
O 0.24 0.09 1.19
C -0.70 -0.86 1.26
N -0.46 -1.90 2.12
N -1.42 -2.76 2.07
S -2.57 -2.24 0.99
N -1.81 -0.87 0.55
H 0.61 -1.34 -1.09
H 2.09 -1.16 -2.05
H 2.08 -0.75 -0.32
H 0.12 2.51 -1.12
H -1.43 3.14 0.59

17
CC(=O)/C=C(/S)Oc1nnsn1 conformer 3, 1.13 kcal/mol
C 1.91 0.04 0.95
C 0.88 0.74 1.80
O 1.22 1.43 2.75
C -0.56 0.63 1.51
C -1.16 -0.12 0.58
S -2.88 -0.16 0.22
O -0.48 -1.09 -0.13
C -0.36 -0.90 -1.45
N -0.43 0.35 -1.99
N -0.23 0.30 -3.27
S 0.04 -1.26 -3.72
N -0.11 -1.91 -2.25
H 1.81 0.34 -0.09
H 1.77 -1.04 1.00
H 2.89 0.30 1.32
H -1.18 1.26 2.13
H -3.13 1.09 0.63